**Enthalpies of homolysis, computed (gas phase, 298.15 K, ±2 kJ/mol)**

NCCc1nnc(C(F)(F)F)s1:

bond: radicals formed; enthalpy of homolysis (kJ/mol)
- C-N: [NH2] + [CH2]Cc1nnc(C(F)(F)F)s1; 367.6
- C-C: [CH2]N + [CH2]c1nnc(C(F)(F)F)s1; 310.4
- C-C: [CH2]CN + FC(F)(F)c1nn[c]s1; 461.3
- C-C: NCCc1nn[c]s1 + F[C](F)F; 442.7
- C-F: NCCc1nnc([C](F)F)s1 + [F]; 493.5
- N-H: [NH]CCc1nnc(C(F)(F)F)s1 + [H]; 419.9
- C-H: N[CH]Cc1nnc(C(F)(F)F)s1 + [H]; 385.6
- C-H: NC[CH]c1nnc(C(F)(F)F)s1 + [H]; 374.1

O=C(O)c1ccc2cccc(O)c2c1:

- C-O: O=[C]c1ccc2cccc(O)c2c1 + [OH]; 457.0
- C-C: O=[C]O + Oc1cccc2cc[c]cc12; 449.3
- C-O: O=C(O)c1ccc2ccc[c]c2c1 + [OH]; 469.5
- O-H: [O]C(=O)c1ccc2cccc(O)c2c1 + [H]; 457.7
- C-H: O=C(O)c1[c]cc2cccc(O)c2c1 + [H]; 478.2
- C-H: O=C(O)c1c[c]c2cccc(O)c2c1 + [H]; 474.8
- C-H: O=C(O)c1ccc2[c]ccc(O)c2c1 + [H]; 477.8
- C-H: O=C(O)c1ccc2c[c]cc(O)c2c1 + [H]; 471.9
- C-H: O=C(O)c1ccc2cc[c]c(O)c2c1 + [H]; 476.0
- O-H: [O]c1cccc2ccc(C(=O)O)cc12 + [H]; 344.7
- C-H: O=C(O)c1[c]c2c(O)cccc2cc1 + [H]; 472.4